# Bond strengths (calculated, isolated molecules, 298.15 K, ±0.5 kcal/mol)

## c1cncnc1 (pyrimidine)

bond: radicals formed; bond dissociation enthalpy (kcal/mol)
- C-H: [c]1cncnc1 + [H] (hydrogen atom); 114.1
- C-H: [c]1ccncn1 + [H] (hydrogen atom); 106.6
- C-H: [c]1ncccn1 + [H] (hydrogen atom); 108.9

## c1coc(-c2ccncn2)c1

- C-C: [c]1ccco1 + [c]1ccncn1; 123.9
- C-H: [c]1coc(-c2ccncn2)c1 + [H] (hydrogen atom); 120.2
- C-H: [c]1ccc(-c2ccncn2)o1 + [H] (hydrogen atom); 119.9
- C-H: [c]1cncnc1-c1ccco1 + [H] (hydrogen atom); 114.9
- C-H: [c]1cc(-c2ccco2)ncn1 + [H] (hydrogen atom); 107.0
- C-H: [c]1nccc(-c2ccco2)n1 + [H] (hydrogen atom); 108.7
- C-H: [c]1ccoc1-c1ccncn1 + [H] (hydrogen atom); 121.2

## c1csc(-c2ccncn2)c1

- C-C: [c]1cccs1 + [c]1ccncn1; 120.4
- C-H: [c]1csc(-c2ccncn2)c1 + [H] (hydrogen atom); 115.7
- C-H: [c]1ccc(-c2ccncn2)s1 + [H] (hydrogen atom); 117.5
- C-H: [c]1cncnc1-c1cccs1 + [H] (hydrogen atom); 113.6
- C-H: [c]1cc(-c2cccs2)ncn1 + [H] (hydrogen atom); 107.1
- C-H: [c]1nccc(-c2cccs2)n1 + [H] (hydrogen atom); 108.8
- C-H: [c]1ccsc1-c1ccncn1 + [H] (hydrogen atom); 115.1

## C#CCc1cnc[nH]1

- C-C: [C]#C + [CH2]c1cnc[nH]1; 110.6
- C-C: C#C[CH2] + [c]1cnc[nH]1; 99.3
- C-H: [C]#CCc1cnc[nH]1 + [H] (hydrogen atom); 133.4
- C-H: C#C[CH]c1cnc[nH]1 + [H] (hydrogen atom); 77.2
- C-H: C#CCc1[c]nc[nH]1 + [H] (hydrogen atom); 117.4
- C-H: C#CCc1cn[c][nH]1 + [H] (hydrogen atom); 116.7
- N-H: C#CCC1=CN=C[N]1 + [H] (hydrogen atom); 93.7

## C#Cc1cnc[nH]1

- C-C: [C]#C + [c]1cnc[nH]1; 147.7
- C-H: [C]#Cc1cnc[nH]1 + [H] (hydrogen atom); 124.7
- C-H: C#Cc1[c]nc[nH]1 + [H] (hydrogen atom); 118.1
- C-H: C#Cc1cn[c][nH]1 + [H] (hydrogen atom); 116.8
- N-H: C#CC1=CN=C[N]1 + [H] (hydrogen atom); 94.4

## C=CCc1cnc[nH]1

- C-C: [CH]=C (vinyl radical) + [CH2]c1cnc[nH]1; 87.4
- C-C: [CH2]C=C (allyl radical) + [c]1cnc[nH]1; 97.1
- C-H: [CH]=CCc1cnc[nH]1 + [H] (hydrogen atom); 111.3
- C-H: C=[C]Cc1cnc[nH]1 + [H] (hydrogen atom); 108.7
- C-H: C=C[CH]c1cnc[nH]1 + [H] (hydrogen atom); 79.4
- C-H: C=CCc1[c]nc[nH]1 + [H] (hydrogen atom); 117.5
- C-H: C=CCc1cn[c][nH]1 + [H] (hydrogen atom); 116.4
- N-H: C=CCC1=CN=C[N]1 + [H] (hydrogen atom); 93.8

## CC#Cc1cnc[nH]1

- C-C: [CH3] (methyl radical) + [C]#Cc1cnc[nH]1; 117.5
- C-C: [C]#CC + [c]1cnc[nH]1; 147.7
- C-H: [CH2]C#Cc1cnc[nH]1 + [H] (hydrogen atom); 87.8
- C-H: CC#Cc1[c]nc[nH]1 + [H] (hydrogen atom); 118.0
- C-H: CC#Cc1cn[c][nH]1 + [H] (hydrogen atom); 116.5
- N-H: CC#CC1=CN=C[N]1 + [H] (hydrogen atom); 92.8

## CC(=O)Cc1cnc[nH]1

- C-C: [CH3] (methyl radical) + O=[C]Cc1cnc[nH]1; 86.1
- C-C: C[C]=O (acetyl radical) + [CH2]c1cnc[nH]1; 71.3
- C-C: [CH2]C(C)=O + [c]1cnc[nH]1; 106.9
- C-H: [CH2]C(=O)Cc1cnc[nH]1 + [H] (hydrogen atom); 96.3
- C-H: CC(=O)[CH]c1cnc[nH]1 + [H] (hydrogen atom); 76.0
- C-H: CC(=O)Cc1[c]nc[nH]1 + [H] (hydrogen atom); 117.2
- C-H: CC(=O)Cc1cn[c][nH]1 + [H] (hydrogen atom); 116.7
- N-H: CC(=O)CC1=CN=C[N]1 + [H] (hydrogen atom); 95.1